Bonds broken and formed (computed, isolated molecules, 298.15 K, bond dissociation enthalpies in kJ/mol, ±2 kJ/mol)

CSC(O)C(=O)OCC#N + ClCl (chlorine) -> Cl (hydrogen chloride) + N#CCOC(=O)C(O)SCCl
Broken: H-C in CSC(O)C(=O)OCC#N 403.8, Cl-Cl in ClCl (chlorine) 242.0
Formed: H-Cl in Cl (hydrogen chloride) 431.1, C-Cl in N#CCOC(=O)C(O)SCCl 322.8
ΔH = 645.8 - 753.9 = -108.1 kJ/mol

CSC(O)C(=O)OCC(C)C + OO (hydrogen peroxide) -> CC(C)O (2-propanol) + CSC(O)C(=O)OCO
Broken: C-C in CSC(O)C(=O)OCC(C)C 376.7, O-O in OO (hydrogen peroxide) 209.5
Formed: C-O in CC(C)O (2-propanol) 398.9, C-O in CSC(O)C(=O)OCO 421.0
ΔH = 586.2 - 819.9 = -233.7 kJ/mol